Electron affinities of radicals, calculated (gas phase, 298.15 K, from a machine-learned potential, ±0.03 eV)

| radical | anion | electron affinity (eV) |
| --- | --- | --- |
| [CH2]C(=O)Nc1cccc(C(=O)OCSC)c1 | [CH2-]C(=O)Nc1cccc(C(=O)OCSC)c1 | 2.141 |
| CC(C)(C)C1CC([O])CO1 | CC(C)(C)C1CC([O-])CO1 | 2.171 |
| CSCOC(=O)c1cccc([N]C(C)=O)c1 | CSCOC(=O)c1cccc([N-]C(C)=O)c1 | 2.997 |